Geometry, calculated (isolated molecules, Å, at the energy minimum):

19
C5H8BFO4
C -0.3645 1.5043 0.0253
C 0.2836 -2.9174 -0.8760
F -0.2573 -2.7391 0.3838
H 0.8596 -3.8386 -0.8830
O 2.1357 -2.0756 -2.0361
O 0.8987 1.4840 2.2256
C 0.9559 -0.3891 -0.9243
B -0.2653 1.7710 1.5948
H -0.5367 -2.9930 -1.5919
O -1.6801 1.9278 -0.3638
H 1.7390 0.2931 -1.2330
H 0.8628 1.6797 3.1643
O -1.3248 2.2811 2.2654
C 1.2080 -1.7884 -1.3036
H -1.7778 1.8054 -1.3099
H 0.3953 2.1117 -0.4781
H -2.0572 2.4328 1.6592
H -0.9305 -0.6150 -0.0082
C -0.1442 0.0651 -0.3105

Structure: O=C(/C=C/[C@@H](O)B(O)O)CF

19
C5H8BFO4
H 2.1427 1.0371 -2.8059
H 0.9981 -0.0389 -3.6350
H -1.6351 1.4375 0.7582
C -0.0064 0.2090 1.4784
C -0.7820 0.8790 0.3897
O -0.1156 -2.2729 0.7351
F 0.3822 1.8560 -3.3479
H -0.6121 0.3636 3.3183
H -1.3215 -2.5643 2.8381
B -0.4277 -1.3236 1.6377
H 1.0575 0.2236 1.2163
O -0.1925 0.9486 2.6822
C -0.5358 0.9146 -0.9337
C 1.0933 0.7629 -2.9036
C 0.6065 0.2584 -1.5614
O -1.1186 -1.6287 2.7725
H 0.4095 -1.8936 0.0128
H -1.1629 1.5169 -1.5733
O 1.2204 -0.6853 -1.0786

Structure: O=C(/C=C\[C@@H](O)B(O)O)CF

20
C5H6BF3O5
F -0.0084 -4.0088 -1.4843
H 1.9865 3.2424 0.5239
C 0.3446 -0.6126 0.8610
C -0.3137 0.3952 0.2800
O 0.7073 2.0425 1.7662
F -1.5202 -4.2208 0.0305
C -0.1214 1.8327 0.6278
O -0.7993 -2.1736 -0.4909
B 0.5585 2.6149 -0.5858
H 1.0778 -0.4455 1.6359
C -1.0664 -3.4372 -0.9338
F -2.0077 -3.3219 -1.8565
H 0.4306 3.0560 -2.4675
C 0.1668 -2.0212 0.4989
O 1.7012 3.3102 -0.3928
O 0.7580 -2.9430 0.9755
O -0.0442 2.5584 -1.7983
H -1.0206 0.1938 -0.5147
H -1.1136 2.2749 0.7852
H 0.2842 1.6636 2.5395

Structure: O=C(/C=C/[C@@H](O)B(O)O)OC(F)(F)F

16
C5H4BrF3O3
F -3.5956 0.1989 -2.2954
F -2.0923 -1.1695 -2.9842
H 1.1293 0.4696 3.8017
F -1.8399 0.9461 -3.2774
C 0.0203 0.1033 0.3230
O 0.3548 -0.2225 -2.0250
H 2.0457 -0.2306 -0.1059
O 0.7745 0.3930 2.9127
Br 2.5977 -1.6922 2.5079
H -0.7498 0.2971 1.0525
C 1.3043 -0.0302 0.6561
C 1.7959 0.0725 2.0504
C -0.3632 -0.0240 -1.0933
O -1.7373 0.1266 -1.2029
C -2.2957 0.0220 -2.4493
H 2.6515 0.7400 2.1291

Structure: O=C(/C=C/[C@@H](O)Br)OC(F)(F)F

22
C9H8O4S
O 0.0691 0.1071 -1.4979
H 1.9828 -0.6711 2.0581
C 3.8439 -1.9390 -0.3931
H 4.6875 -2.4687 -0.8034
C 1.7628 -0.6803 -0.1001
H -4.3743 0.7863 0.2109
S 2.6514 -1.3078 -1.4309
H 0.4151 0.9008 1.6565
H -1.9399 1.2572 1.7420
O -3.8642 2.2029 -1.0838
C 3.5802 -1.6883 0.9296
O -1.8403 1.9344 -1.9627
H -2.1951 -0.3991 -0.7785
C -1.5104 0.8194 0.8490
H 4.2166 -2.0103 1.7380
C -2.8114 1.6196 -1.1260
C -0.1845 0.6288 0.7997
O -3.7377 0.1057 0.4764
C -2.5455 0.4425 -0.1758
H -1.1002 1.2950 -1.8570
C 0.5127 0.0277 -0.3501
C 2.3813 -0.9628 1.0990

Structure: O=C(/C=C\[C@@H](O)C(=O)O)c1cccs1

25
C11H8ClF3O2
H 1.6617 1.1801 1.8709
H 3.3978 -2.4391 1.0218
C 0.5356 -0.1589 0.7248
F 5.1404 -0.7655 1.1419
H -0.6194 -0.9886 -1.4990
H -2.4482 -1.3654 -3.1071
C -3.7540 0.0445 -2.1625
H -4.8684 1.5031 -1.0553
C -2.5671 -0.6612 -2.2976
C -2.9045 1.1816 -0.2363
F 3.9755 0.3924 -0.2506
H -3.0113 1.8986 0.5648
Cl -5.0336 -0.2265 -3.2914
O 2.6428 -1.8708 0.8530
C -1.7037 0.4757 -0.3450
C -0.6270 0.7674 0.6448
C -3.9347 0.9671 -1.1365
C -1.5451 -0.4450 -1.3810
F 4.3268 1.1439 1.7405
H 0.4933 -1.1268 0.2502
C 4.0763 0.0447 1.0265
C 2.8287 -0.6650 1.5444
C 1.6270 0.2080 1.3950
O -0.7033 1.7410 1.3723
H 3.0144 -0.8353 2.6113

Structure: O=C(/C=C/[C@@H](O)C(F)(F)F)c1ccc(Cl)cc1